## Reaction energies, calculated (isolated molecules, 298.15 K, ±0.6 kcal/mol)

reaction: type | heat of reaction (kcal/mol) | ΔG (kcal/mol)
C#Cc1ccc(C(C)=O)s1 + nitric acid (O[N+](=O)[O-]) → C#Cc1cc([N+](=O)[O-])c(C(C)=O)s1 + water (O): nitration of the aromatic ring with nitric acid | -21.7 | -20.0
C#Cc1ccc(C(C)=O)s1 + hydrogen cyanide (C#N) → C#Cc1ccc(C(C)(O)C#N)s1: addition of hydrogen cyanide to the carbonyl group | -6.0 | 5.6
C#Cc1ccc(C(C)C)s1 + nitric acid (O[N+](=O)[O-]) → C#Cc1cc([N+](=O)[O-])c(C(C)C)s1 + water (O): nitration of the aromatic ring with nitric acid | -28.4 | -26.5
C#Cc1ccc(C(C)C)s1 + methane (C) → acetylene (C#C) + Cc1ccc(C(C)C)s1: exchange of groups with methane | 8.0 | 7.6
C#Cc1ccc(C(N)=O)s1 + hydrogen ([H][H]) → C=Cc1ccc(C(N)=O)s1: hydrogenation of the C#C bond to C=C | -42.6 | -33.8
C#Cc1ccc(C(N)=O)s1 + water (O) → C#Cc1ccc(C(=O)O)s1 + ammonia (N): hydrolysis of the C(=O)-N bond | 0.4 | 0.7
C#Cc1ccc(C=C)s1 + nitric acid (O[N+](=O)[O-]) → C#Cc1cc([N+](=O)[O-])c(C=C)s1 + water (O): nitration of the aromatic ring with nitric acid | -26.6 | -25.2
C#Cc1ccc(C=C)s1 + hydrogen chloride (Cl) → C#Cc1ccc(C(C)Cl)s1: addition of hydrogen chloride to the C=C bond | -12.5 | -1.8
C#Cc1ccc(CC)s1 + chlorine (ClCl) → C#Cc1cc(Cl)c(CC)s1 + hydrogen chloride (Cl): chlorination of the aromatic ring | -28.5 | -28.0
C#Cc1ccc(CC)s1 + chlorine (ClCl) → C#Cc1ccc(C(C)Cl)s1 + hydrogen chloride (Cl): chlorination of a saturated carbon | -29.3 | -28.5
C#Cc1ccc(CN)s1 + chlorine (ClCl) → C#Cc1sc(CN)cc1Cl + hydrogen chloride (Cl): chlorination of the aromatic ring | -27.5 | -27.1
C#Cc1ccc(CN)s1 + methane (C) → acetylene (C#C) + Cc1ccc(CN)s1: exchange of groups with methane | 7.7 | 7.3